Computed geometry (gas phase, Å, at the energy minimum)

CN(CF)C(=O)CC(C)(C)C, C8H16FNO

27
C8H16FNO
H -0.15 -1.53 -2.02
H -1.34 0.64 -0.00
H 1.06 -1.98 3.07
H -1.35 2.02 -1.97
H 0.02 2.03 -3.08
N -0.41 -0.89 2.01
C 0.07 -0.80 0.71
F 0.16 0.96 3.29
H 0.19 2.73 -1.47
C -0.47 -0.54 -2.34
H 0.19 1.32 0.51
H 2.01 0.61 -2.67
C -0.89 0.22 2.72
C 0.19 0.56 -1.51
H 2.08 -0.49 -1.29
O 0.69 -1.72 0.23
H 2.19 1.26 -1.04
H -1.56 -0.49 -2.26
H -0.61 -2.13 3.66
H -1.51 -0.11 3.55
H -0.21 -0.42 -3.39
H -0.11 -2.95 2.16
H -1.44 0.90 2.08
C 0.01 -2.06 2.77
C -0.26 0.48 -0.04
C 1.71 0.47 -1.63
C -0.27 1.91 -2.04

Rotational constants (GHz): 1.775, 0.640, 0.549

CN(CF)C(=O)CC(F)(F)F, C5H7F4NO

18
C5H7F4NO
H 0.95 2.45 1.35
H 0.79 -1.75 0.04
C -0.36 -1.57 -1.73
C -0.59 -0.13 1.53
C 0.69 0.38 -0.50
F -1.56 -1.48 -1.13
F -0.19 -2.85 -2.07
H -1.42 0.34 2.05
C -0.02 2.19 0.91
F 0.37 -0.44 2.49
C 0.76 -1.11 -0.83
H -0.16 2.78 0.02
H 1.69 -1.24 -1.39
N -0.08 0.77 0.57
H -0.91 -1.06 1.08
F -0.43 -0.86 -2.85
H -0.80 2.40 1.63
O 1.28 1.18 -1.18

Rotational constants (GHz): 1.691, 0.730, 0.610

CN(CF)C(=O)CC1CC1, C7H12FNO

22
C7H12FNO
H -0.11 0.49 -1.17
H 2.61 -0.07 0.13
H 2.68 2.40 0.37
H -2.93 -1.77 1.84
N -1.36 -1.02 0.70
C -2.17 -0.99 -0.45
H -2.97 -1.71 -0.36
H 3.49 1.31 -1.76
H 1.01 2.52 -0.34
C -2.01 -1.22 1.99
H -1.58 -1.19 -1.35
H 1.81 1.43 -2.45
H -2.23 -0.27 2.47
H 0.65 -1.09 -1.21
H -1.35 -1.78 2.65
C 2.42 1.33 -1.57
F -2.77 0.26 -0.64
O 0.52 -0.40 1.77
C 0.55 -0.17 -0.61
C -0.08 -0.52 0.72
C 1.89 0.49 -0.44
C 1.94 1.98 -0.30

Rotational constants (GHz): 2.236, 0.774, 0.642

CN(CF)C(=O)CCC(=O)O, C6H10FNO3

21
C6H10FNO3
H 2.71 1.91 -0.05
C -1.71 -1.72 -1.26
N 0.78 1.32 0.31
C 0.34 2.65 0.71
C 2.16 1.05 0.32
H 0.21 2.72 1.79
H 0.97 -1.41 0.86
H -0.60 2.88 0.23
H -3.39 -2.03 -2.01
H -0.56 -3.06 -0.12
O -1.33 0.58 0.57
H 1.10 3.37 0.40
C -0.17 0.32 0.34
C 0.30 -1.09 0.06
H 2.40 0.17 -0.26
H -1.53 -1.95 0.84
O -2.94 -2.26 -1.19
F 2.63 0.81 1.61
O -1.33 -1.11 -2.22
H 0.86 -1.12 -0.87
C -0.89 -2.03 -0.04

Rotational constants (GHz): 2.315, 0.559, 0.514

CN(CF)C(=O)CCN, C5H11FN2O

20
C5H11FN2O
H 1.02 0.35 2.98
H 0.50 2.78 0.93
C -0.31 -1.14 -0.31
N 0.77 0.68 0.97
N -1.75 -0.60 -2.21
C 1.29 2.04 1.03
H -1.12 -2.51 -1.72
H 0.18 -1.51 -2.36
H 2.00 2.18 0.22
H -2.15 -0.94 -3.07
H 0.36 -1.90 0.09
H 0.26 -0.99 2.08
C 0.34 0.09 2.18
O 0.61 0.85 -1.27
C -0.71 -1.50 -1.73
H 1.79 2.18 1.98
C 0.38 0.21 -0.26
F -0.92 0.55 2.56
H -1.20 -1.11 0.32
H -1.33 0.30 -2.41

Rotational constants (GHz): 2.545, 1.012, 0.835